## Reaction enthalpies from bond strengths, computed (gas phase, 298.15 K, bond dissociation enthalpies in kcal/mol, ±0.5 kcal/mol)

CC(C)(O)CBr + OO → OCBr + CC(C)(O)O; broken C-C in CC(C)(O)CBr 87.2, O-O in OO 50.1; formed C-O in OCBr 95.0, C-O in CC(C)(O)O 100.6; ΔH 137.3 - 195.6 = -58.3 kcal/mol